Bond strengths, computed (isolated molecules, 298.15 K, ±0.5 kcal/mol)

**C=Cc1cocc1N(C)C**

| bond | radicals formed | bond dissociation enthalpy (kcal/mol) |
| --- | --- | --- |
| C-C | vinyl radical, [CH]=C + CN(C)c1[c]coc1 | 122.4 |
| C-H | C=Cc1[c]occ1N(C)C + hydrogen atom, [H] | 119.2 |
| C-H | C=Cc1co[c]c1N(C)C + hydrogen atom, [H] | 119.1 |
| C-H | [CH]=Cc1cocc1N(C)C + hydrogen atom, [H] | 112.1 |
| C-H | C=[C]c1cocc1N(C)C + hydrogen atom, [H] | 104.0 |
| C-N | C=Cc1[c]coc1 + C[N]C | 99.3 |
| C-H | [CH2]N(C)c1cocc1C=C + hydrogen atom, [H] | 93.3 |
| C-N | C=Cc1cocc1[N]C + methyl radical, [CH3] | 67.4 |

**N#CC1CCCCC1=O**

| bond | radicals formed | bond dissociation enthalpy (kcal/mol) |
| --- | --- | --- |
| C-C | [C]#N + O=C1[CH]CCCC1 | 109.7 |
| C-H | N#CC1[CH]CCCC1=O + hydrogen atom, [H] | 100.2 |
| C-H | N#CC1C[CH]CCC1=O + hydrogen atom, [H] | 99.9 |
| C-H | N#CC1CC[CH]CC1=O + hydrogen atom, [H] | 99.1 |
| C-H | N#CC1CCC[CH]C1=O + hydrogen atom, [H] | 92.0 |
| C-H | N#C[C]1CCCCC1=O + hydrogen atom, [H] | 87.1 |

**C=C(N)COC=C[Si](C)(C)C**

| bond | radicals formed | bond dissociation enthalpy (kcal/mol) |
| --- | --- | --- |
| C-H | [CH]=C(N)COC=C[Si](C)(C)C + hydrogen atom, [H] | 113.8 |
| C-H | C=C(N)CO[C]=C[Si](C)(C)C + hydrogen atom, [H] | 107.6 |
| C-Si | [CH]=COCC(=C)N + C[Si](C)C | 105.7 |
| C-N | C=[C]COC=C[Si](C)(C)C + amino radical, [NH2] | 104.2 |
| C-H | C=C(N)COC=[C][Si](C)(C)C + hydrogen atom, [H] | 103.6 |
| C-H | [CH2][Si](C)(C)C=COCC(=C)N + hydrogen atom, [H] | 101.4 |
| C-O | C=C(N)C[O] + [CH]=C[Si](C)(C)C | 99.2 |
| C-C | C=[C]N + [CH2]OC=C[Si](C)(C)C | 97.8 |
| C-Si | C=C(N)COC=C[Si](C)C + methyl radical, [CH3] | 91.6 |
| N-H | C=C([NH])COC=C[Si](C)(C)C + hydrogen atom, [H] | 89.9 |
| C-H | C=C(N)[CH]OC=C[Si](C)(C)C + hydrogen atom, [H] | 86.2 |
| C-O | [CH2]C(=C)N + C[Si](C)(C)C=C[O] | 53.3 |